Computed proton affinities (isolated molecules, 298.15 K, ±2 kJ/mol)

OC1CCC(O)C(O)C1

ion formed,atom,proton affinity (kJ/mol)
OC1CCC(O)C([OH2+])C1,O,857

CC(=O)Nc1cc(OC(C)=O)cc([N+](=O)[O-])c1

ion formed,atom,proton affinity (kJ/mol)
CC(=O)Oc1cc(NC(C)=[OH+])cc([N+](=O)[O-])c1,O,862
CC(=O)Nc1cc(OC(C)=[OH+])cc([N+](=O)[O-])c1,O,840

COC(=O)c1cc2cccc(OC)c2[nH]1

ion formed,atom,proton affinity (kJ/mol)
COC(=[OH+])c1cc2cccc(OC)c2[nH]1,O,869
COC(=O)c1cc2cccc([OH+]C)c2[nH]1,O,781
COc1cccc2cc(C(=O)[OH+]C)[nH]c12,O,774

COC(=O)c1cc(C=O)on1

ion formed,atom,proton affinity (kJ/mol)
COC(=O)c1cc(C=O)o[nH+]1,N,825
COC(=[OH+])c1cc(C=O)on1,O,811
COC(=O)c1cc(C=[OH+])on1,O,775
C[OH+]C(=O)c1cc(C=O)on1,O,735

N#CCC(O)CCF

ion formed,atom,proton affinity (kJ/mol)
[NH+]#CCC(O)CCF,N,802
N#CCC([OH2+])CCF,O,771

C[Si](C)(C)C(Br)CCC(N)=O

ion formed,atom,proton affinity (kJ/mol)
C[Si](C)(C)C(Br)CCC(N)=[OH+],O,904

CC(=O)c1cccc(Cl)n1

ion formed,atom,proton affinity (kJ/mol)
CC(=O)c1cccc(Cl)[nH+]1,N,904
CC(=[OH+])c1cccc(Cl)n1,O,858

Nc1cc(F)cc(C=O)c1

ion formed,atom,proton affinity (kJ/mol)
[NH3+]c1cc(F)cc(C=O)c1,N,841
Nc1cc(F)cc(C=[OH+])c1,O,835

COC(=O)CS(=O)(=O)NCC(C)(C)C

ion formed,atom,proton affinity (kJ/mol)
COC(=[OH+])CS(=O)(=O)NCC(C)(C)C,O,852
COC(=O)CS(=O)(=[OH+])NCC(C)(C)C,O,847

C=C=CN(C)C

ion formed,atom,proton affinity (kJ/mol)
C=C=C[NH+](C)C,N,930

CN(C)c1cccc(CC(N)=O)c1

ion formed,atom,proton affinity (kJ/mol)
C[NH+](C)c1cccc(CC(N)=O)c1,N,957
CN(C)c1cccc(CC(N)=[OH+])c1,O,917